Computed electron affinities of radicals (gas phase, 298.15 K, ±0.6 kcal/mol):

radical	anion	electron affinity (kcal/mol)
[CH2]C(=O)OCC(C(=O)O)C(=O)NCC(F)(F)F	[CH2-]C(=O)OCC(C(=O)O)C(=O)NCC(F)(F)F	67.4
CC(=O)OC[C](C(=O)O)C(=O)NCC(F)(F)F	CC(=O)OC[C-](C(=O)O)C(=O)NCC(F)(F)F	78.9
CC(=O)OCC(C([O])=O)C(=O)NCC(F)(F)F	CC(=O)OCC(C(=O)[O-])C(=O)NCC(F)(F)F	105.3
CC(=O)OCC(C(=O)O)C(=O)[N]CC(F)(F)F	CC(=O)OCC(C(=O)O)C(=O)[N-]CC(F)(F)F	101.8
C=CC[CH]C(=O)OC(C)CC	C=CC[CH-]C(=O)OC(C)CC	40.6
[O]CC(Br)Oc1ccccc1	[O-]CC(Br)Oc1ccccc1	61.4
[CH2]C(=O)c1cccc(C#N)n1	[CH2-]C(=O)c1cccc(C#N)n1	56.4
[C]#CN1CCOC(CC)C1	[C-]#CN1CCOC(CC)C1	48.0
[O]C=CC=CC=O	O=CC=CC=C[O-]	66.2
CC1CCC(C(F)(F)F)C(C[O])C1	CC1CCC(C(F)(F)F)C(C[O-])C1	49.8
O=C1[CH]C(Cc2ccccc2)CN1Cl	O=C1[CH-]C(Cc2ccccc2)CN1Cl	49.4